# Bond lengths and angles (calculated, gas phase, atoms numbered as in the SMILES, hydrogens last)

## CC(C)(C)[C@@H]1CCC[C@H](CN)O1

bond: length (Å)
- C1-C2: 1.529
- C2-C3: 1.528
- C2-C4: 1.528
- C2-C5: 1.535
- C5-C6: 1.523
- C6-C7: 1.526
- C7-C8: 1.524
- C8-C9: 1.518
- C9-C10: 1.510
- C10-N11: 1.459
- C9-O12: 1.423
- O12-C5: 1.423

angle: value (degrees)
- C1-C2-C3: 108.7
- C1-C2-C4: 109.2
- C1-C2-C5: 108.4
- C3-C2-C4: 109.7
- C3-C2-C5: 109.5
- C4-C2-C5: 111.4
- C2-C5-C6: 116.0
- C2-C5-O12: 107.6
- C6-C5-O12: 109.6
- C5-C6-C7: 110.0
- C6-C7-C8: 110.3
- C7-C8-C9: 109.9
- C8-C9-C10: 113.2
- C8-C9-O12: 110.4

## CC(C)(C)[C@@H]1CCC[C@@H](CO)O1

bond: length (Å)
- C1-C2: 1.528
- C2-C3: 1.529
- C2-C4: 1.527
- C2-C5: 1.536
- C5-C6: 1.521
- C6-C7: 1.525
- C7-C8: 1.524
- C8-C9: 1.522
- C9-C10: 1.522
- C10-O11: 1.413
- C9-O12: 1.429
- O12-C5: 1.430

angle: value (degrees)
- C1-C2-C3: 108.6
- C1-C2-C4: 109.7
- C1-C2-C5: 109.3
- C3-C2-C4: 109.2
- C3-C2-C5: 108.5
- C4-C2-C5: 111.5
- C2-C5-C6: 115.9
- C2-C5-O12: 106.9
- C6-C5-O12: 109.9
- C5-C6-C7: 110.0
- C6-C7-C8: 109.8
- C7-C8-C9: 111.7
- C8-C9-C10: 113.6
- C8-C9-O12: 111.7

## CC(C)(C)[C@@H]1CCC[C@@H](F)O1

bond: length (Å)
- C1-C2: 1.527
- C2-C3: 1.529
- C2-C4: 1.528
- C2-C5: 1.533
- C5-C6: 1.520
- C6-C7: 1.525
- C7-C8: 1.522
- C8-C9: 1.512
- C9-F10: 1.396
- C9-O11: 1.378
- O11-C5: 1.440

angle: value (degrees)
- C1-C2-C3: 109.3
- C1-C2-C4: 109.7
- C1-C2-C5: 111.5
- C3-C2-C4: 108.7
- C3-C2-C5: 108.5
- C4-C2-C5: 109.1
- C2-C5-C6: 116.2
- C2-C5-O11: 106.7
- C6-C5-O11: 109.7
- C5-C6-C7: 109.7
- C6-C7-C8: 109.5
- C7-C8-C9: 110.6
- C8-C9-F10: 108.1
- C8-C9-O11: 113.7

## CC(C)(C)[C@@H]1CCC[C@H](F)O1

bond: length (Å)
- C1-C2: 1.529
- C2-C3: 1.527
- C2-C4: 1.528
- C2-C5: 1.534
- C5-C6: 1.523
- C6-C7: 1.526
- C7-C8: 1.525
- C8-C9: 1.507
- C9-F10: 1.367
- C9-O11: 1.392
- O11-C5: 1.430

angle: value (degrees)
- C1-C2-C3: 109.2
- C1-C2-C4: 108.9
- C1-C2-C5: 108.4
- C3-C2-C4: 109.9
- C3-C2-C5: 111.2
- C4-C2-C5: 109.2
- C2-C5-C6: 116.3
- C2-C5-O11: 107.3
- C6-C5-O11: 109.3
- C5-C6-C7: 110.0
- C6-C7-C8: 110.3
- C7-C8-C9: 108.8
- C8-C9-F10: 110.3
- C8-C9-O11: 111.7